**Tautomers, computed (isolated molecules, 298.15 K, ±1.5 to 4 kJ/mol)**

tautomer A: tautomer B | ΔH (A to B) (kJ/mol) | ΔG (A to B) (kJ/mol)
C=C(O)Nc1coc(S(C)(=O)=O)n1: CC(=O)Nc1coc(S(C)(=O)=O)n1 | -106.4 | -107.5
CC(O)=Nc1coc(S(C)(=O)=O)n1: CC(=O)Nc1coc(S(C)(=O)=O)n1 | -32.5 | -35.9
CSc1cnc(=N)[nH]c1: CSc1cnc(N)nc1 | -71.0 | -70.5
NCc1ccc2[nH]c(C3CC3)nc2c1: NCc1ccc2nc(C3CC3)[nH]c2c1 | -0.2 | 0.1
O=C(C=CO)OCBr: O=CCC(=O)OCBr | 15.8 | 9.8
O=CC=C(O)OCBr: O=CCC(=O)OCBr | -28.4 | -35.9
N=C(O)C1C=CC2=C(N)C=NC2=C1: NC(=O)c1ccc2c(N)c[nH]c2c1 | -172.8 | -174.2
NC(=O)C1C=CC2=C(N)C=NC2=C1: NC(=O)c1ccc2c(N)c[nH]c2c1 | -121.2 | -120.9
N=C(O)c1ccc2c(c1)=NCC=2N: NC(=O)c1ccc2c(N)c[nH]c2c1 | -135.9 | -137.8
N=C1CN=C2C=C(C(N)=O)C=CC12: NC(=O)c1ccc2c(N)c[nH]c2c1 | -151.5 | -152.6
CC=CC(=O)c1cccc(-c2ccccc2)c1: C=CCC(=O)c1cccc(-c2ccccc2)c1 | 15.5 | 16.6
C=CC=C(O)c1cccc(-c2ccccc2)c1: C=CCC(=O)c1cccc(-c2ccccc2)c1 | -24.0 | -24.0
CS(=O)(=O)c1c(F)cnc(C(=O)Nc2ccccn2)c1C(=N)O: CS(=O)(=O)c1c(F)cnc(C(=O)Nc2ccccn2)c1C(N)=O | -60.9 | -62.1
CS(=O)(=O)c1c(F)cnc(C(O)=Nc2ccccn2)c1C(=N)O: CS(=O)(=O)c1c(F)cnc(C(=O)Nc2ccccn2)c1C(N)=O | -98.7 | -101.7
CS(=O)(=O)c1c(F)cnc(C(=O)N=c2cccc[nH]2)c1C(=N)O: CS(=O)(=O)c1c(F)cnc(C(=O)Nc2ccccn2)c1C(N)=O | -99.6 | -102.9
CS(=O)(=O)c1c(F)cnc(C(=O)N=c2cccc[nH]2)c1C(N)=O: CS(=O)(=O)c1c(F)cnc(C(=O)Nc2ccccn2)c1C(N)=O | -42.7 | -45.7
CCOC(Oc1nccc(Cl)n1)C1=C(F)C=CC(F)C1=O: CCOC(Oc1nccc(Cl)n1)c1c(F)ccc(F)c1O | -97.1 | -93.2